# Bonds broken and formed (computed, gas phase, 298.15 K, bond dissociation enthalpies in kcal/mol, from a machine-learned potential, ±0.5 kcal/mol)

CC(=O)CCCC=O + ammonia, N → CC(=O)CCCN + formaldehyde, C=O; broken C-C in CC(=O)CCCC=O 84.7, N-H in ammonia, N 107.2; formed C-N in CC(=O)CCCN 87.0, C-H in formaldehyde, C=O 88.1; ΔH 191.9 - 175.1 = 16.8 kcal/mol